## Reaction enthalpies from bond strengths, calculated (isolated molecules, 298.15 K, bond dissociation enthalpies in kJ/mol, ±2 kJ/mol)

CC(=O)c1cc(=O)[nH]c(=O)[nH]1 + F → O=c1cc(F)[nH]c(=O)[nH]1 + CC=O: ΔH 85 kJ/mol
  broken: C-C in CC(=O)c1cc(=O)[nH]c(=O)[nH]1 418, F-H in F 570
  formed: C-F in O=c1cc(F)[nH]c(=O)[nH]1 530, C-H in CC=O 373